Bond dissociation enthalpy by substituent, calculated (gas phase, 298.15 K, from a machine-learned potential, ±2 kJ/mol)

substituent: molecule, product, bond dissociation enthalpy (kJ/mol)
H: BrCNc1ccccc1, BrCNc1[c]cccc1 + [H], 472
formyl: O=Cc1cccc(NCBr)c1, O=Cc1cc[c]c(NCBr)c1 + [H], 473
carboxy: O=C(O)c1cccc(NCBr)c1, O=C(O)c1cc[c]c(NCBr)c1 + [H], 473
methoxycarbonyl: COC(=O)c1cccc(NCBr)c1, COC(=O)c1cc[c]c(NCBr)c1 + [H], 473
acetyl: CC(=O)c1cccc(NCBr)c1, CC(=O)c1cc[c]c(NCBr)c1 + [H], 473
hydroxymethyl: OCc1cccc(NCBr)c1, OCc1cc[c]c(NCBr)c1 + [H], 473
ethynyl: C#Cc1cccc(NCBr)c1, C#Cc1cc[c]c(NCBr)c1 + [H], 473
trifluoromethyl: FC(F)(F)c1cccc(NCBr)c1, FC(F)(F)c1cc[c]c(NCBr)c1 + [H], 474
cyano: N#Cc1cccc(NCBr)c1, N#Cc1cc[c]c(NCBr)c1 + [H], 474
methyl: Cc1cccc(NCBr)c1, Cc1cc[c]c(NCBr)c1 + [H], 474
cyclopropyl: BrCNc1cccc(C2CC2)c1, BrCNc1[c]ccc(C2CC2)c1 + [H], 474
carbamoyl: NC(=O)c1cccc(NCBr)c1, NC(=O)c1cc[c]c(NCBr)c1 + [H], 474
ethyl: CCc1cccc(NCBr)c1, CCc1cc[c]c(NCBr)c1 + [H], 474
nitro: O=[N+]([O-])c1cccc(NCBr)c1, O=[N+]([O-])c1cc[c]c(NCBr)c1 + [H], 475
bromo: BrCNc1cccc(Br)c1, BrCNc1[c]ccc(Br)c1 + [H], 475
methylthio: CSc1cccc(NCBr)c1, CSc1cc[c]c(NCBr)c1 + [H], 475
benzyl: BrCNc1cccc(Cc2ccccc2)c1, BrCNc1[c]ccc(Cc2ccccc2)c1 + [H], 475
isopropyl: CC(C)c1cccc(NCBr)c1, CC(C)c1cc[c]c(NCBr)c1 + [H], 475
chloro: Clc1cccc(NCBr)c1, Clc1cc[c]c(NCBr)c1 + [H], 475
tert-butyl: CC(C)(C)c1cccc(NCBr)c1, CC(C)(C)c1cc[c]c(NCBr)c1 + [H], 475
methylsulfonyl: CS(=O)(=O)c1cccc(NCBr)c1, CS(=O)(=O)c1cc[c]c(NCBr)c1 + [H], 475
aminomethyl: NCc1cccc(NCBr)c1, NCc1cc[c]c(NCBr)c1 + [H], 475
vinyl: C=Cc1cccc(NCBr)c1, C=Cc1cc[c]c(NCBr)c1 + [H], 476
acetamido: CC(=O)Nc1cccc(NCBr)c1, CC(=O)Nc1cc[c]c(NCBr)c1 + [H], 476
phenyl: BrCNc1cccc(-c2ccccc2)c1, BrCNc1[c]ccc(-c2ccccc2)c1 + [H], 476
hydroxy: Oc1cccc(NCBr)c1, Oc1cc[c]c(NCBr)c1 + [H], 477
fluoro: Fc1cccc(NCBr)c1, Fc1cc[c]c(NCBr)c1 + [H], 477
acetoxy: CC(=O)Oc1cccc(NCBr)c1, CC(=O)Oc1cc[c]c(NCBr)c1 + [H], 477
mercapto: Sc1cccc(NCBr)c1, Sc1cc[c]c(NCBr)c1 + [H], 477
amino: Nc1cccc(NCBr)c1, Nc1cc[c]c(NCBr)c1 + [H], 478
methoxy: COc1cccc(NCBr)c1, COc1cc[c]c(NCBr)c1 + [H], 479
dimethylamino: CN(C)c1cccc(NCBr)c1, CN(C)c1cc[c]c(NCBr)c1 + [H], 479